Calculated positions (Å) and forces (eV/Å, ±0.009), distorted molecules. Atoms in the order of the SMILES, hydrogens last

**COC(=O)CO[SiH2]C(F)(F)F**

Energy above the relaxed shape: 0.636 eV

Positions:
C1 3.429 -0.736 0.054
O2 2.452 -0.340 -0.843
C3 1.178 -0.156 -0.363
O4 0.946 -0.404 0.787
C5 0.171 0.261 -1.379
O6 -1.027 0.367 -0.816
Si7 -1.527 0.091 0.739
C8 -3.437 0.536 0.529
F9 -3.527 1.872 0.168
F10 -4.034 -0.205 -0.323
F11 -4.067 0.522 1.716
H12 4.431 -0.764 -0.412
H13 3.446 -0.088 0.922
H14 3.221 -1.692 0.460
H15 0.556 1.271 -1.775
H16 0.256 -0.397 -2.218
H17 -1.080 1.003 1.776
H18 -1.554 -1.248 1.151

Forces:
C1 1.276 0.195 1.167
O2 -1.985 1.001 -1.634
C3 3.056 -1.287 -0.176
O4 -1.081 0.284 0.606
C5 2.925 2.154 -0.662
O6 -2.370 -0.033 1.027
Si7 -0.820 1.268 -0.644
C8 3.179 2.405 1.719
F9 -0.244 -0.749 -0.546
F10 -1.757 -0.999 -1.473
F11 -0.495 -0.694 0.185
H12 -0.842 0.242 -0.126
H13 0.145 0.391 0.025
H14 -0.281 -1.167 0.169
H15 -0.596 -1.159 0.455
H16 -0.337 -0.661 -0.523
H17 0.149 0.256 0.080
H18 0.078 -1.450 0.349

**CC(=O)COC(=O)/C=C/Br**

Energy above the relaxed shape: 1.521 eV

Positions:
C1 2.190 2.186 0.160
C2 1.033 1.388 0.441
O3 -0.140 1.909 0.449
C4 1.088 -0.031 0.767
O5 -0.066 -0.700 0.931
C6 -0.745 -0.994 -0.223
O7 -0.214 -0.704 -1.348
C8 -2.020 -1.582 -0.046
C9 -2.852 -1.891 -1.094
Br10 -4.378 -2.606 -0.863
H11 2.568 1.862 -0.830
H12 1.911 3.206 0.108
H13 3.063 2.003 0.944
H14 1.757 -0.591 -0.061
H15 1.594 -0.109 1.784
H16 -2.311 -1.819 0.985
H17 -2.537 -1.597 -2.038

Forces:
C1 3.508 -0.829 0.488
C2 -6.492 1.860 0.379
O3 3.550 -1.194 -0.166
C4 4.920 -1.955 -0.282
O5 -3.177 -1.194 -0.434
C6 3.614 2.306 -3.794
O7 -1.835 -1.089 3.461
C8 -2.004 -1.299 0.319
C9 5.039 2.355 2.309
Br10 -4.409 -2.089 0.425
H11 0.068 0.212 0.480
H12 -0.105 0.898 0.091
H13 -1.777 0.404 -1.618
H14 -1.139 1.231 1.866
H15 -0.195 0.013 -1.289
H16 0.061 0.111 -0.510
H17 0.373 0.260 -1.725

**CP(C)c1cc(-c2ccc([N+](=O)[O-])cc2)n[nH]1**

Energy above the relaxed shape: 1.116 eV

Positions:
C1 3.981 1.687 0.928
P2 3.717 -0.023 1.543
C3 4.305 -0.964 0.080
C4 1.926 -0.163 1.290
C5 1.071 0.061 0.224
C6 -0.219 -0.248 0.705
C7 -1.509 -0.141 -0.161
C8 -1.562 0.213 -1.336
C9 -2.775 0.273 -2.008
C10 -3.927 -0.077 -1.325
N11 -5.212 -0.016 -2.027
O12 -6.217 -0.327 -1.402
O13 -5.205 0.341 -3.197
C14 -3.905 -0.484 0.002
C15 -2.686 -0.538 0.659
N16 -0.171 -0.637 1.984
N17 1.122 -0.576 2.303
H18 3.544 1.839 -0.058
H19 3.544 2.397 1.627
H20 5.053 1.876 0.874
H21 4.083 -2.020 0.214
H22 3.844 -0.615 -0.843
H23 5.386 -0.848 0.004
H24 1.350 0.400 -0.757
H25 -0.657 0.484 -1.860
H26 -2.837 0.582 -3.040
H27 -4.826 -0.748 0.494
H28 -2.638 -0.851 1.692
H29 1.415 -0.829 3.230

Forces:
C1 0.005 -0.008 0.009
P2 0.007 -0.004 0.006
C3 0.032 0.022 0.008
C4 0.046 0.017 -0.025
C5 0.103 -0.061 0.232
C6 -0.587 0.512 -1.880
C7 0.693 -4.247 14.089
C8 0.284 2.750 -8.831
C9 -1.384 -0.021 -0.512
C10 0.509 0.321 -0.826
N11 -0.040 0.012 -0.086
O12 0.066 0.010 -0.001
O13 -0.011 -0.007 0.029
C14 0.397 -0.272 1.037
C15 0.161 0.782 -2.471
N16 -0.560 0.019 -0.303
N17 0.043 0.035 -0.106
H18 -0.007 0.001 -0.011
H19 -0.004 -0.002 -0.003
H20 0.005 0.001 0.003
H21 -0.008 -0.010 0.000
H22 -0.003 0.001 -0.005
H23 -0.016 -0.005 0.001
H24 -0.002 0.007 -0.030
H25 0.000 0.064 -0.201
H26 -0.044 -0.010 0.025
H27 -0.066 -0.006 -0.003
H28 0.400 0.099 -0.157
H29 -0.019 -0.003 0.010